## Vibrations (calculated, gas phase, harmonic)

### C[Si](C)(C)c1nnc(CSc2ccccc2)[nH]1, C12H17N3SSi

Vibrational wavenumbers, cm⁻¹: 8, 12, 30, 58, 66, 82, 124, 155, 158, 171, 172, 190, 192, 194, 208, 244, 273, 315, 352, 399, 406, 413, 439, 480, 594, 623, 639, 675, 682, 700, 702, 707, 707, 722, 730, 750, 769, 784, 788, 850, 869, 870, 873, 903, 918, 985, 1004, 1013, 1021, 1027, 1046, 1072, 1106, 1120, 1154, 1174, 1182, 1210, 1265, 1290, 1291, 1298, 1309, 1361, 1367, 1440, 1454, 1456, 1461, 1462, 1467, 1472, 1474, 1479, 1480, 1520, 1575, 1623, 1635, 3024, 3029, 3031, 3065, 3104, 3110, 3113, 3116, 3121, 3122, 3123, 3175, 3187, 3197, 3208, 3214, 3640
Zero-point energy: 169.9 kcal/mol
Entropy at 298.15 K (vibrations below 60 cm^-1 counted as 60): 589.6 J/(mol K)
Rotational constants (GHz): 0.578, 0.238, 0.209

### C[Si](C)(C)N(C(=O)[C@@H]1[C@@H](C#N)OO[C@@H]1CN)C(F)F, C10H17F2N3O3Si

Vibrational wavenumbers, cm⁻¹: 35, 41, 50, 60, 87, 95, 107, 120, 124, 144, 157, 166, 177, 182, 194, 210, 212, 235, 241, 244, 249, 263, 278, 313, 335, 373, 422, 467, 497, 523, 574, 586, 637, 667, 691, 696, 706, 711, 762, 765, 777, 789, 824, 834, 850, 872, 877, 896, 908, 961, 962, 975, 1037, 1047, 1051, 1066, 1080, 1092, 1131, 1189, 1237, 1254, 1277, 1288, 1293, 1295, 1300, 1312, 1340, 1355, 1372, 1384, 1428, 1438, 1451, 1461, 1465, 1466, 1476, 1478, 1487, 1516, 1662, 1722, 2292, 3026, 3026, 3033, 3034, 3095, 3104, 3109, 3112, 3114, 3118, 3123, 3143, 3145, 3159, 3182, 3510, 3600
Zero-point energy: 174.8 kcal/mol
Entropy at 298.15 K (vibrations below 60 cm^-1 counted as 60): 640.4 J/(mol K)
Rotational constants (GHz): 0.519, 0.255, 0.235

### CN(C)[C@@H]1CCN[C@H](N(C)c2ccncn2)C1, C12H21N5

Vibrational wavenumbers, cm⁻¹: 17, 46, 55, 92, 108, 142, 150, 196, 212, 250, 255, 259, 276, 295, 319, 330, 368, 382, 390, 443, 473, 487, 510, 530, 558, 596, 637, 694, 788, 813, 819, 826, 860, 874, 908, 936, 977, 982, 989, 1001, 1020, 1030, 1070, 1078, 1089, 1103, 1119, 1140, 1143, 1154, 1154, 1174, 1182, 1196, 1202, 1222, 1232, 1276, 1286, 1296, 1310, 1321, 1354, 1361, 1366, 1376, 1385, 1419, 1422, 1430, 1439, 1446, 1467, 1473, 1476, 1486, 1489, 1494, 1506, 1510, 1512, 1515, 1525, 1526, 1537, 1592, 1639, 2949, 2950, 2955, 3007, 3015, 3037, 3048, 3057, 3070, 3078, 3087, 3091, 3094, 3104, 3118, 3130, 3160, 3174, 3177, 3235, 3508
Zero-point energy: 210.8 kcal/mol
Entropy at 298.15 K (vibrations below 60 cm^-1 counted as 60): 533.5 J/(mol K)
Rotational constants (GHz): 0.824, 0.255, 0.231

### CC[C@@H]1CCC[C@H]1C(=O)OC, C9H16O2

Vibrational wavenumbers, cm⁻¹: 25, 42, 83, 129, 159, 171, 201, 219, 254, 266, 334, 376, 410, 437, 538, 636, 690, 752, 786, 834, 876, 898, 936, 937, 955, 964, 1018, 1034, 1058, 1076, 1108, 1124, 1153, 1185, 1192, 1204, 1219, 1232, 1263, 1274, 1296, 1325, 1334, 1348, 1351, 1366, 1391, 1404, 1417, 1478, 1487, 1494, 1496, 1498, 1507, 1509, 1512, 1514, 1789, 3004, 3018, 3024, 3036, 3048, 3054, 3064, 3069, 3080, 3099, 3107, 3109, 3117, 3125, 3145, 3176
Zero-point energy: 151.3 kcal/mol
Entropy at 298.15 K (vibrations below 60 cm^-1 counted as 60): 449.7 J/(mol K)
Rotational constants (GHz): 1.389, 0.859, 0.590